## Calculated reaction enthalpies from bond strengths (isolated molecules, 298.15 K, bond dissociation enthalpies in kJ/mol, ±2 kJ/mol)

OC(O)CF + Cl (hydrogen chloride) → OC(Cl)CF + O (water); broken C-O in OC(O)CF 411, Cl-H in Cl (hydrogen chloride) 431; formed C-Cl in OC(Cl)CF 342, O-H in O (water) 496; ΔH 842 - 838 = 4 kJ/mol

[N-]=[N+]=Nc1cccc(C[N+](=O)[O-])c1 + Cl (hydrogen chloride) → [N-]=[N+]=Nc1cccc(CCl)c1 + O=[NH+][O-]; broken C-N in [N-]=[N+]=Nc1cccc(C[N+](=O)[O-])c1 200, Cl-H in Cl (hydrogen chloride) 431; formed C-Cl in [N-]=[N+]=Nc1cccc(CCl)c1 298, N-H in O=[NH+][O-] 294; ΔH 631 - 592 = 39 kJ/mol